# Isomers (computed, isolated molecules, 298.15 K)

## C13H11Cl (±0.6 kcal/mol)

isomer: enthalpy above the lowest of these (kcal/mol)
CC#CC1=C[C@@H](c2ccc(Cl)cc2)C1: 0.0
C#C/C=C\[C@@H]1C[C@H]1c1ccc(Cl)cc1: 3.0

## C10H10N2O3 (±0.2 kcal/mol)

NC(=O)CC(=O)O/N=C/c1ccccc1: 0.0
NC(=O)CC(=O)O/N=C\c1ccccc1: 2.8